## Isomers, calculated (isolated molecules, 298.15 K)

### C8H13BO2 (±0.9 kJ/mol)

| isomer | enthalpy above the lowest of these (kJ/mol) |
| --- | --- |
| C#C[C@H]1CC[C@@H](B(O)O)CC1 | 1 |
| C#C[C@H]1CC[C@H](B(O)O)CC1 | 0 |

### C8H9N3O3 (±3 kJ/mol)

| isomer | enthalpy above the lowest of these (kJ/mol) |
| --- | --- |
| CN(Cc1ccc([N+](=O)[O-])cc1)N=O | 578 |
| O=CN(Cc1ccncc1)C[N+](=O)[O-] | 385 |
| COC(=O)NC(=O)Nc1ccncc1 | 0 |

### C16H25N3O2 (±1.3 kJ/mol)

| isomer | enthalpy above the lowest of these (kJ/mol) |
| --- | --- |
| C#CN1CC[C@@H]2C[C@@H](C(=O)N[C@@H]3CCN[C@H]3C)C[C@@H](O)[C@@H]21 | 8 |
| C#CN1CC[C@@H]2C[C@@H](C(=O)N[C@@H]3CCN[C@H]3C)C[C@H](O)[C@@H]21 | 7 |
| C#CN1CC[C@@H]2C[C@H](C(=O)N[C@@H]3CCN[C@@H]3C)C[C@@H](O)[C@H]21 | 4 |
| C#CN1CC[C@@H]2C[C@@H](C(=O)N[C@H]3CCN[C@H]3C)C[C@@H](O)[C@@H]21 | 0 |

### C4H6BrNO2 (±0.8 kJ/mol)

| isomer | enthalpy above the lowest of these (kJ/mol) |
| --- | --- |
| NC(=O)C/C(O)=C\Br | 5 |
| NC(=O)C/C(O)=C/Br | 0 |

### C12H14FP (±1 kJ/mol)

| isomer | enthalpy above the lowest of these (kJ/mol) |
| --- | --- |
| C=C(/C=C\P(C)C)c1ccc(F)cc1 | 13 |
| C=C(/C=C/P(C)C)c1ccc(F)cc1 | 0 |

### C3H6FNO (±1.2 kJ/mol)

| isomer | enthalpy above the lowest of these (kJ/mol) |
| --- | --- |
| CC[C@@H](F)N=O | 241 |
| N[C@@H](F)CC=O | 32 |
| CNC(=O)CF | 0 |

### C16H25NO3S (±4 kJ/mol)

| isomer | enthalpy above the lowest of these (kJ/mol) |
| --- | --- |
| CS[C@@H]1OCC[C@H]1CC[C@H](CCO)c1ccccc1NO | 164 |
| C[C@@H](c1ccco1)[C@]12CCCCC[C@@]1(S(N)(=O)=O)CCC2 | 66 |
| CS(=O)(=O)[C@@H]1CCCC[C@@](N)(Cc2ccccc2CO)C1 | 0 |

### C12H14N2O2 (±1.1 kJ/mol)

| isomer | enthalpy above the lowest of these (kJ/mol) |
| --- | --- |
| C=C(CO/C=C/c1ccc(N)cc1)C(N)=O | 5 |
| C=C(CO/C=C\c1ccc(N)cc1)C(N)=O | 0 |